# Reaction enthalpies from bond strengths, calculated (isolated molecules, 298.15 K, bond dissociation enthalpies in kcal/mol, machine-learned potential, ±0.6 kcal/mol)

O=[N+]([O-])C=Cc1ccc([N+](=O)[O-])cc1 + S -> O=[N+]([O-])C=CS + O=[N+]([O-])c1ccccc1: ΔH 6.0 kcal/mol
  broken: C-C in O=[N+]([O-])C=Cc1ccc([N+](=O)[O-])cc1 118.8, S-H in S 90.9
  formed: C-S in O=[N+]([O-])C=CS 90.3, C-H in O=[N+]([O-])c1ccccc1 113.4